## (LiMg)2 clusters (machine-learned potential, ±0.05 eV), computed

| isomer | shape | relative energy (eV) |
| --- | --- | --- |
| A | flat | 0.0 |
| B | flat | 0.2 |
| C | long | 0.6 |

Isomer A (Å):
atom,x,y,z
Li,-3.195,-0.333,0.021
Mg,-0.747,-1.070,-1.513
Li,1.716,0.545,-1.043
Mg,-0.733,1.282,0.490

Isomer B (Å):
atom,x,y,z
Li,1.466,-0.933,-0.368
Li,0.841,1.743,-1.186
Mg,-1.071,-1.190,1.264
Mg,-1.740,1.642,0.385

Isomer C (Å):
Mg (0.07, 1.41, -2.89); Li (0.71, -0.38, -0.52); Mg (1.10, -1.02, 2.43); Li (-1.92, -0.43, -0.00)

* * *

## (LiNa)2 clusters (machine-learned potential, ±0.05 eV)

isomer: A, B, C
shape: flat, flat, flat
relative energy (eV): 0.0, 0.1, 0.3

Isomer A (Å):
Na -2.741 0.201 0.698
Li -1.515 -1.899 -1.396
Na 0.324 -4.483 -0.946
Li -0.898 -2.376 1.156

Isomer B (Å):
Na -1.132 -2.972 2.992
Li 4.462 -1.949 2.008
Na 2.194 -3.602 3.721
Li 1.514 -1.665 1.664

Isomer C (Å):
Na -1.943 -0.595 -0.197
Na 0.967 0.493 0.174
Li 0.561 -2.691 -0.564
Li -1.538 2.591 0.534

* * *

## (MgH2)3 clusters (±0.5 kcal/mol)

| isomer | shape | neighbours per atom | relative energy (kcal/mol) |
| --- | --- | --- | --- |
| A | long | 2.2 | 0 |
| B | flattened | 2.7 | 3 |
| C | long | 2.2 | 5 |
| D | flat | 2.0 | 6 |
| E | flattened | 2.4 | 10 |

Isomer A (Å):
atom,x,y,z
Mg,1.564,0.067,1.748
H,1.116,-0.697,0.120
H,3.311,0.510,2.180
Mg,-0.183,0.582,-0.297
H,1.558,-0.891,3.335
H,-1.263,0.896,-1.557
H,0.283,1.345,1.346
Mg,3.323,-0.456,3.781
H,4.404,-0.788,5.036

Neighbours:
H: 4 with 2 Mg, 2 with 1 Mg
Mg: 2 with 3 H, 1 with 4 H

Isomer B (Å):
atom,x,y,z
H,0.167,0.470,-0.611
H,2.987,-1.394,-0.309
Mg,-1.256,-0.932,-0.722
Mg,-0.650,0.724,1.193
Mg,1.317,-1.145,-0.397
H,-0.165,-1.194,0.936
H,-0.409,1.838,2.442
H,-2.276,0.146,0.220
H,-0.082,-1.941,-1.553

Neighbours:
H: 2 with 3 Mg, 2 with 1 Mg, 2 with 2 Mg
Mg: 3 with 4 H

Isomer C (Å):
9
H6Mg3
H       0.584     -1.536      1.056
H      -4.302      0.550      0.326
Mg      0.943      0.389      1.303
H      -1.025      0.391      0.845
H       0.995      0.319     -0.666
H      -1.864     -1.166     -1.036
Mg     -0.162     -1.044     -0.504
Mg     -2.691      0.081      0.148
H       1.744      1.315      2.475

Neighbours:
H: 4 with 2 Mg, 2 with 1 Mg
Mg: 2 with 3 H, 1 with 4 H

* * *

## (ZnSe)3 clusters (machine-learned potential, ±0.05 eV)

| isomer | shape | neighbours per atom | relative energy (eV) |
| --- | --- | --- | --- |
| A | flat | 2.0 | 0.0 |
| B | flattened | 1.7 | 2.2 |
| C | flat | 2.0 | 2.4 |
| D | compact | 2.3 | 2.5 |
| E | compact | 2.0 | 2.6 |
| F | long | 1.7 | 2.9 |

Isomer A (Å):
6
Zn3Se3
Se     -1.854     -1.988      1.012
Zn     -1.024      0.097      1.392
Zn     -1.374     -1.324     -1.111
Se     -0.679     -0.042     -2.857
Se     -0.139      2.159      1.017
Zn     -0.269      1.355     -1.109

Neighbours:
Se: 3 with 2 Zn
Zn: 3 with 2 Se

Isomer B (Å):
Zn (-0.64, -0.60, 0.87); Se (-1.41, 3.56, 0.18); Zn (-0.28, 1.56, 0.03); Se (-3.40, 2.31, -0.27); Zn (-3.15, 0.49, 1.10); Se (-2.43, -1.46, 2.04)

Neighbours:
Se: 2 with 1 Se and 1 Zn, 1 with 2 Zn
Zn: 2 with 1 Se, 1 with 2 Se

Isomer C (Å):
Zn (-1.56, 2.75, -2.36); Zn (-0.64, 0.57, -1.33); Se (0.47, -0.60, -2.99); Se (-1.08, 0.23, 0.91); Zn (0.10, -1.55, 0.13); Se (1.12, -2.51, -1.67)

Neighbours:
Se: 2 with 1 Se and 1 Zn, 1 with 2 Zn
Zn: 1 with 1 Zn, 1 with 2 Se and 1 Zn, 1 with 2 Se